**Calculated bonds broken and formed (gas phase, 298.15 K, bond dissociation enthalpies in kJ/mol, ±3 kJ/mol)**

C#Cc1cccc(C=CCS(C)(=O)=O)c1 + F (hydrogen fluoride) → CS(=O)(=O)CC=CF + C#Cc1ccccc1 (ethynylbenzene); broken C-C in C#Cc1cccc(C=CCS(C)(=O)=O)c1 491.6, F-H in F (hydrogen fluoride) 570.3; formed C-F in CS(=O)(=O)CC=CF 520.5, C-H in C#Cc1ccccc1 (ethynylbenzene) 472.2; ΔH 1061.9 - 992.7 = 69.2 kJ/mol